Geometry (computed, gas phase, Å, at the energy minimum):

18
C5H11OP
H -2.4901 -0.3394 -0.8143
H -0.3928 0.6090 1.9071
H -0.8324 1.0593 0.2594
C -2.1942 -1.1334 -0.1429
P 1.3631 -0.0138 0.3812
C 1.9656 1.7134 0.5521
C -0.4023 0.2609 0.8709
C -1.2112 -0.9901 0.7454
H 2.1204 -0.1298 -1.9222
H -0.9509 -1.8231 1.3913
H 0.6157 0.8072 -1.8113
H -2.6660 -2.9274 0.2822
H 2.9753 1.7892 0.1502
H 2.0046 1.9836 1.6069
C 1.1453 -0.0727 -1.4400
H 0.5814 -0.9650 -1.7085
O -2.9534 -2.2492 -0.3346
H 1.3220 2.4216 0.0270

Structure: CP(C)C/C=C/O